**Reaction energies (computed, gas phase, 298.15 K, ±0.6 kcal/mol)**

reaction                                                                     type                                heat of reaction (kcal/mol)  Gibbs energy of reaction (kcal/mol)  log10 K
OB(O)C1CCCS1 + chlorine (ClCl) -> OB(O)C1CCC(Cl)S1 + hydrogen chloride (Cl)  chlorination of a saturated carbon  -25.3                        -24.7                                18.1
OB(O)C1CCCS1 + chlorine (ClCl) -> OB(O)C1CC(Cl)CS1 + hydrogen chloride (Cl)  chlorination of a saturated carbon  -25.8                        -25.4                                18.6